Conformers (computed, isolated molecules, atoms numbered as in the SMILES, hydrogens last, ±0.4 kJ/mol)

COC(=O)C(C)(C)CC(N)=O

conformer: shape, relative energy (kJ/mol)
1: C1-O2-C3-O4 0°; O2-C3-C5-C6 -73°; C3-C5-C8-C9 -76°; C5-C8-C9-N10 82°; C8-C9-N10-H23 -7°; hydrogen bond N10-H···O4 2.09 Å, 0.0
2: C1-O2-C3-O4 5°; O2-C3-C5-C6 -103°; C3-C5-C8-C9 -60°; C5-C8-C9-N10 -167°; C8-C9-N10-H23 -170°, 6.2
3: C1-O2-C3-O4 6°; O2-C3-C5-C6 163°; C3-C5-C8-C9 57°; C5-C8-C9-N10 160°; C8-C9-N10-H23 172°, 6.8
4: C1-O2-C3-O4 -2°; O2-C3-C5-C6 162°; C3-C5-C8-C9 69°; C5-C8-C9-N10 -75°; C8-C9-N10-H23 -177°, 8.4

C#CC(C)(C)C[N+](=O)[O-]

1: C2-C3-C6-N7 179°; C3-C6-N7-O8 88°, 0.0
2: C2-C3-C6-N7 -63°; C3-C6-N7-O8 -86°, 3.8

CC(=O)O[SiH2]Cc1ccc(F)cc1

1: C1-C2-O4-Si5 -176°; C2-O4-Si5-C6 59°; O4-Si5-C6-C7 41°; Si5-C6-C7-C8 -97°, 0.0
2: C1-C2-O4-Si5 -178°; C2-O4-Si5-C6 -65°; O4-Si5-C6-C7 -177°; Si5-C6-C7-C8 87°, 2.9
3: C1-C2-O4-Si5 -180°; C2-O4-Si5-C6 180°; O4-Si5-C6-C7 -180°; Si5-C6-C7-C8 -89°, 6.0

C[C@H](c1ccsc1)c1ncc2nnccc2n1

1: C1-C2-C3-C4 -56°; C1-C2-C8-N9 52°, 0.0
2: C1-C2-C3-C4 -60°; C1-C2-C8-N9 -150°, 0.7
3: C1-C2-C3-C4 135°; C1-C2-C8-N9 54°, 1.5

COc1ccc(CC(=N)N(C)C)cc1

1: C1-O2-C3-C4 179°; C5-C6-C7-C8 -98°; C6-C7-C8-N9 9°; C7-C8-N10-C11 -31°, 0.0
2: C1-O2-C3-C4 1°; C5-C6-C7-C8 34°; C6-C7-C8-N9 -101°; C7-C8-N10-C11 -173°, 0.0
3: C1-O2-C3-C4 0°; C5-C6-C7-C8 -145°; C6-C7-C8-N9 -102°; C7-C8-N10-C11 -23°, 0.5
4: C1-O2-C3-C4 -179°; C5-C6-C7-C8 -148°; C6-C7-C8-N9 -114°; C7-C8-N10-C11 26°, 0.5
5: C1-O2-C3-C4 -1°; C5-C6-C7-C8 -145°; C6-C7-C8-N9 -115°; C7-C8-N10-C11 27°, 0.7

C=C(C)CC(=N)OCc1ccc(C(F)(F)F)cc1

1: C1-C2-C4-C5 -112°; C2-C4-C5-N6 -101°; C4-C5-O7-C8 -172°; C5-O7-C8-C9 70°; O7-C8-C9-C10 -150°, 0.0
2: C1-C2-C4-C5 -119°; C2-C4-C5-N6 -113°; C4-C5-O7-C8 -177°; C5-O7-C8-C9 176°; O7-C8-C9-C10 -28°, 3.8
3: C1-C2-C4-C5 115°; C2-C4-C5-N6 115°; C4-C5-O7-C8 175°; C5-O7-C8-C9 -172°; O7-C8-C9-C10 -152°, 3.8
4: C1-C2-C4-C5 -110°; C2-C4-C5-N6 -104°; C4-C5-O7-C8 -175°; C5-O7-C8-C9 174°; O7-C8-C9-C10 -48°, 4.5
5: C1-C2-C4-C5 -116°; C2-C4-C5-N6 -108°; C4-C5-O7-C8 -175°; C5-O7-C8-C9 -73°; O7-C8-C9-C10 -32°, 5.0